Calculated effects of one substituent (gas phase, 298.15 K, from a machine-learned potential, ±2 kJ/mol):

**Bond dissociation enthalpy**

| substituent | molecule | product | bond dissociation enthalpy (kJ/mol) |
| --- | --- | --- | --- |
| carbamoyl | CS(=O)COCOCC(N)=O | [CH2]OCS(C)=O + NC(=O)C[O] | 374 |
| methoxymethyl | COCCOCOCS(C)=O | COCC[O] + [CH2]OCS(C)=O | 375 |
| aminomethyl | CS(=O)COCOCCN | [CH2]OCS(C)=O + NCC[O] | 375 |
| H | COCOCS(C)=O | C[O] + [CH2]OCS(C)=O | 377 |
| 4-pyridyl | CS(=O)COCOCc1ccncc1 | [CH2]OCS(C)=O + [O]Cc1ccncc1 | 378 |
| methoxycarbonyl | COC(=O)COCOCS(C)=O | COC(=O)C[O] + [CH2]OCS(C)=O | 383 |
| 2-thienyl | CS(=O)COCOCc1cccs1 | [CH2]OCS(C)=O + [O]Cc1cccs1 | 385 |

**Deprotonation enthalpy**

| substituent | molecule | product | deprotonation enthalpy (kJ/mol) |
| --- | --- | --- | --- |
| carbamoyl | CN(C)C(N)C(=O)OCC(N)=O | CN(C)C([NH-])C(=O)OCC(N)=O | 1506 |
| acetamido | CC(=O)NCOC(=O)C(N)N(C)C | CC(=O)NCOC(=O)C([NH-])N(C)C | 1542 |
| nitro | CN(C)C(N)C(=O)OC[N+](=O)[O-] | CN(C)C([NH-])C(=O)OC[N+](=O)[O-] | 1549 |
| methylsulfonyl | CN(C)C(N)C(=O)OCS(C)(=O)=O | CN(C)C([NH-])C(=O)OCS(C)(=O)=O | 1551 |
| carboxy | CN(C)C(N)C(=O)OCC(=O)O | CN(C)C([NH-])C(=O)OCC(=O)O | 1556 |
| cyano | CN(C)C(N)C(=O)OCC#N | CN(C)C([NH-])C(=O)OCC#N | 1560 |
| bromo | CN(C)C(N)C(=O)OCBr | CN(C)C([NH-])C(=O)OCBr | 1568 |
| methylthio | CSCOC(=O)C(N)N(C)C | CSCOC(=O)C([NH-])N(C)C | 1568 |
| hydroxymethyl | CN(C)C(N)C(=O)OCCO | CN(C)C([NH-])C(=O)OCCO | 1570 |
| chloro | CN(C)C(N)C(=O)OCCl | CN(C)C([NH-])C(=O)OCCl | 1571 |
| trifluoromethyl | CN(C)C(N)C(=O)OCC(F)(F)F | CN(C)C([NH-])C(=O)OCC(F)(F)F | 1572 |
| formyl | CN(C)C(N)C(=O)OCC=O | CN(C)C([NH-])C(=O)OCC=O | 1575 |
| hydroxy | CN(C)C(N)C(=O)OCO | CN(C)C([NH-])C(=O)OCO | 1575 |
| mercapto | CN(C)C(N)C(=O)OCS | CN(C)C([NH-])C(=O)OCS | 1578 |
| methoxy | COCOC(=O)C(N)N(C)C | COCOC(=O)C([NH-])N(C)C | 1578 |
| acetyl | CC(=O)COC(=O)C(N)N(C)C | CC(=O)COC(=O)C([NH-])N(C)C | 1578 |
| fluoro | CN(C)C(N)C(=O)OCF | CN(C)C([NH-])C(=O)OCF | 1580 |
| phenyl | CN(C)C(N)C(=O)OCc1ccccc1 | CN(C)C([NH-])C(=O)OCc1ccccc1 | 1582 |
| benzyl | CN(C)C(N)C(=O)OCCc1ccccc1 | CN(C)C([NH-])C(=O)OCCc1ccccc1 | 1583 |
| aminomethyl | CN(C)C(N)C(=O)OCCN | CN(C)C([NH-])C(=O)OCCN | 1584 |
| acetoxy | CC(=O)OCOC(=O)C(N)N(C)C | CC(=O)OCOC(=O)C([NH-])N(C)C | 1584 |
| tert-butyl | CN(C)C(N)C(=O)OCC(C)(C)C | CN(C)C([NH-])C(=O)OCC(C)(C)C | 1587 |
| ethynyl | C#CCOC(=O)C(N)N(C)C | C#CCOC(=O)C([NH-])N(C)C | 1588 |
| methoxycarbonyl | COC(=O)COC(=O)C(N)N(C)C | COC(=O)COC(=O)C([NH-])N(C)C | 1592 |
| dimethylamino | CN(C)COC(=O)C(N)N(C)C | CN(C)COC(=O)C([NH-])N(C)C | 1592 |
| vinyl | C=CCOC(=O)C(N)N(C)C | C=CCOC(=O)C([NH-])N(C)C | 1593 |
| isopropyl | CC(C)COC(=O)C(N)N(C)C | CC(C)COC(=O)C([NH-])N(C)C | 1594 |
| cyclopropyl | CN(C)C(N)C(=O)OCC1CC1 | CN(C)C([NH-])C(=O)OCC1CC1 | 1594 |
| methyl | CCOC(=O)C(N)N(C)C | CCOC(=O)C([NH-])N(C)C | 1597 |
| ethyl | CCCOC(=O)C(N)N(C)C | CCCOC(=O)C([NH-])N(C)C | 1599 |
| H | COC(=O)C(N)N(C)C | COC(=O)C([NH-])N(C)C | 1599 |
| amino | CN(C)C(N)C(=O)OCN | CN(C)C([NH-])C(=O)OCN | 1601 |

**Proton affinity**

| substituent | molecule | product | proton affinity (kJ/mol) |
| --- | --- | --- | --- |
| nitro | CC(C)(C)c1coc([N+](=O)[O-])n1 | CC(C)(C)c1coc([N+](=O)[O-])[nH+]1 | 845 |
| cyano | CC(C)(C)c1coc(C#N)n1 | CC(C)(C)c1coc(C#N)[nH+]1 | 848 |
| trifluoromethyl | CC(C)(C)c1coc(C(F)(F)F)n1 | CC(C)(C)c1coc(C(F)(F)F)[nH+]1 | 866 |
| fluoro | CC(C)(C)c1coc(F)n1 | CC(C)(C)c1coc(F)[nH+]1 | 871 |
| formyl | CC(C)(C)c1coc(C=O)n1 | CC(C)(C)c1coc(C=O)[nH+]1 | 887 |
| methylsulfonyl | CC(C)(C)c1coc(S(C)(=O)=O)n1 | CC(C)(C)c1coc(S(C)(=O)=O)[nH+]1 | 887 |
| chloro | CC(C)(C)c1coc(Cl)n1 | CC(C)(C)c1coc(Cl)[nH+]1 | 891 |
| carboxy | CC(C)(C)c1coc(C(=O)O)n1 | CC(C)(C)c1coc(C(=O)O)[nH+]1 | 893 |
| bromo | CC(C)(C)c1coc(Br)n1 | CC(C)(C)c1coc(Br)[nH+]1 | 896 |
| H | CC(C)(C)c1cocn1 | CC(C)(C)c1coc[nH+]1 | 904 |
| acetyl | CC(=O)c1nc(C(C)(C)C)co1 | CC(=O)c1[nH+]c(C(C)(C)C)co1 | 907 |
| carbamoyl | CC(C)(C)c1coc(C(N)=O)n1 | CC(C)(C)c1coc(C(N)=O)[nH+]1 | 908 |
| ethynyl | C#Cc1nc(C(C)(C)C)co1 | C#Cc1[nH+]c(C(C)(C)C)co1 | 911 |
| hydroxy | CC(C)(C)c1coc(O)n1 | CC(C)(C)c1coc(O)[nH+]1 | 913 |
| methoxycarbonyl | COC(=O)c1nc(C(C)(C)C)co1 | COC(=O)c1[nH+]c(C(C)(C)C)co1 | 914 |
| mercapto | CC(C)(C)c1coc(S)n1 | CC(C)(C)c1coc(S)[nH+]1 | 915 |
| vinyl | C=Cc1nc(C(C)(C)C)co1 | C=Cc1[nH+]c(C(C)(C)C)co1 | 930 |
| methyl | Cc1nc(C(C)(C)C)co1 | Cc1[nH+]c(C(C)(C)C)co1 | 931 |
| methoxy | COc1nc(C(C)(C)C)co1 | COc1[nH+]c(C(C)(C)C)co1 | 932 |
| methylthio | CSc1nc(C(C)(C)C)co1 | CSc1[nH+]c(C(C)(C)C)co1 | 932 |
| hydroxymethyl | CC(C)(C)c1coc(CO)n1 | CC(C)(C)c1coc(CO)[nH+]1 | 933 |
| acetoxy | CC(=O)Oc1nc(C(C)(C)C)co1 | CC(=O)Oc1[nH+]c(C(C)(C)C)co1 | 936 |
| ethyl | CCc1nc(C(C)(C)C)co1 | CCc1[nH+]c(C(C)(C)C)co1 | 940 |
| phenyl | CC(C)(C)c1coc(-c2ccccc2)n1 | CC(C)(C)c1coc(-c2ccccc2)[nH+]1 | 941 |
| isopropyl | CC(C)c1nc(C(C)(C)C)co1 | CC(C)c1[nH+]c(C(C)(C)C)co1 | 943 |
| amino | CC(C)(C)c1coc(N)n1 | CC(C)(C)c1coc(N)[nH+]1 | 945 |
| cyclopropyl | CC(C)(C)c1coc(C2CC2)n1 | CC(C)(C)c1coc(C2CC2)[nH+]1 | 946 |
| tert-butyl | CC(C)(C)c1coc(C(C)(C)C)n1 | CC(C)(C)c1coc(C(C)(C)C)[nH+]1 | 948 |
| aminomethyl | CC(C)(C)c1coc(CN)n1 | CC(C)(C)c1coc(CN)[nH+]1 | 951 |
| benzyl | CC(C)(C)c1coc(Cc2ccccc2)n1 | CC(C)(C)c1coc(Cc2ccccc2)[nH+]1 | 954 |
| acetamido | CC(=O)Nc1nc(C(C)(C)C)co1 | CC(=O)Nc1[nH+]c(C(C)(C)C)co1 | 959 |
| dimethylamino | CN(C)c1nc(C(C)(C)C)co1 | CN(C)c1[nH+]c(C(C)(C)C)co1 | 971 |